# Conformers (calculated, gas phase, atoms numbered as in the SMILES, hydrogens last, from a machine-learned potential, ±0.4 kJ/mol)

## OC[C@@H]1CCC[C@@H]1C1CC1

conformer: shape | energy above the lowest (kJ/mol)
1: H11-O1-C2-C3 179°; O1-C2-C3-C4 -176°; C6-C7-C8-C9 85° | 0.0
2: H11-O1-C2-C3 -47°; O1-C2-C3-C4 -164°; C6-C7-C8-C9 90° | 2.4
3: H11-O1-C2-C3 61°; O1-C2-C3-C4 -66°; C6-C7-C8-C9 91° | 4.5
4: H11-O1-C2-C3 177°; O1-C2-C3-C4 177°; C6-C7-C8-C9 46° | 6.3
5: H11-O1-C2-C3 -60°; O1-C2-C3-C4 -179°; C6-C7-C8-C9 -24° | 7.1

## C=CC[C@H]1C=C[C@@H](C(=O)OC)C=C1

1: C1-C2-C3-C4 126°; C2-C3-C4-C5 -60°; C6-C7-C8-O9 113°; C7-C8-O10-C11 177° | 0.0
2: C1-C2-C3-C4 117°; C2-C3-C4-C5 171°; C6-C7-C8-O9 9°; C7-C8-O10-C11 -178° | 1.3
3: C1-C2-C3-C4 117°; C2-C3-C4-C5 170°; C6-C7-C8-O9 118°; C7-C8-O10-C11 178° | 1.4
4: C1-C2-C3-C4 -113°; C2-C3-C4-C5 174°; C6-C7-C8-O9 117°; C7-C8-O10-C11 179° | 3.4
5: C1-C2-C3-C4 114°; C2-C3-C4-C5 61°; C6-C7-C8-O9 117°; C7-C8-O10-C11 179° | 3.5

## C=CC[C@H]1C=C[C@H](C(=O)OC)C=C1

1: C1-C2-C3-C4 118°; C2-C3-C4-C5 170°; C6-C7-C8-O9 -7°; C7-C8-O10-C11 179° | 0.0
2: C1-C2-C3-C4 -118°; C2-C3-C4-C5 65°; C6-C7-C8-O9 -6°; C7-C8-O10-C11 179° | 0.3
3: C1-C2-C3-C4 -122°; C2-C3-C4-C5 -64°; C6-C7-C8-O9 -7°; C7-C8-O10-C11 179° | 1.2
4: C1-C2-C3-C4 122°; C2-C3-C4-C5 -62°; C6-C7-C8-O9 -7°; C7-C8-O10-C11 178° | 1.4

## COC(=O)c1cc(C#N)no1

1: C1-O2-C3-O4 0°; O2-C3-C5-C6 -179° | 0.0
2: C1-O2-C3-O4 0°; O2-C3-C5-C6 0° | 1.8

## CC[Si@@](C)(CCl)c1nc(F)cc(OC)c1N(C#N)CN

1: C1-C2-Si3-C4 175°; C2-Si3-C5-Cl6 -61°; C2-Si3-C7-N8 -121°; C11-C12-O13-C14 3°; C12-C15-N16-C17 69° | 0.0
2: C1-C2-Si3-C4 -74°; C2-Si3-C5-Cl6 51°; C2-Si3-C7-N8 -136°; C11-C12-O13-C14 4°; C12-C15-N16-C17 68° | 8.0
3: C1-C2-Si3-C4 -58°; C2-Si3-C5-Cl6 -173°; C2-Si3-C7-N8 -98°; C11-C12-O13-C14 -7°; C12-C15-N16-C17 -68° | 11.5
4: C1-C2-Si3-C4 14°; C2-Si3-C5-Cl6 49°; C2-Si3-C7-N8 -132°; C11-C12-O13-C14 7°; C12-C15-N16-C17 69° | 12.5
5: C1-C2-Si3-C4 53°; C2-Si3-C5-Cl6 -56°; C2-Si3-C7-N8 163°; C11-C12-O13-C14 -6°; C12-C15-N16-C17 -66° | 15.0

## CN[C@@H](Nc1cnc(/N=N\c2nccs2)cn1)C1CCNCC1

1: C1-N2-C3-N4 -54°; N2-C3-N4-C5 -58°; C3-N4-C5-C6 168°; N7-C8-N9-N10 -40°; N9-N10-C11-N12 -51°; C3 on C18 equatorial | 0.0
2: C1-N2-C3-N4 66°; N2-C3-N4-C5 77°; C3-N4-C5-C6 -34°; N7-C8-N9-N10 43°; N9-N10-C11-N12 51°; C3 on C18 equatorial | 3.8
3: C1-N2-C3-N4 74°; N2-C3-N4-C5 -120°; C3-N4-C5-C6 -26°; N7-C8-N9-N10 38°; N9-N10-C11-N12 55°; C3 on C18 equatorial | 6.3
4: C1-N2-C3-N4 61°; N2-C3-N4-C5 -175°; C3-N4-C5-C6 27°; N7-C8-N9-N10 -39°; N9-N10-C11-N12 133°; C3 on C18 equatorial | 12.7
5: C1-N2-C3-N4 169°; N2-C3-N4-C5 40°; C3-N4-C5-C6 -169°; N7-C8-N9-N10 -38°; N9-N10-C11-N12 -53°; C3 on C18 equatorial; hydrogen bond N2-H···N17 2.19 Å | 22.9